Electron affinities of radicals (computed, isolated molecules, 298.15 K, machine-learned potential, ±0.02 eV):

| radical | anion | electron affinity (eV) |
| --- | --- | --- |
| CSC1CCN(C([O])=O)CC1 | CSC1CCN(C(=O)[O-])CC1 | 3.438 |